# Enthalpies of isomers of C7H16NPS (calculated, gas phase, 298.15 K, ±0.2 kcal/mol)

isomer,enthalpy above the lowest of these (kcal/mol)
CSCN(C)/C=C\P(C)C,4.3
CSCN(C)/C=C/P(C)C,0.0